**Vibrations, calculated (isolated molecules, harmonic)**

S=C(Cc1ccccc1)OCCc1ccccc1, C16H16OS:

Harmonic vibrations (cm^-1): 21, 30, 40, 46, 72, 74, 118, 126, 219, 241, 264, 317, 359, 388, 409, 412, 416, 481, 497, 516, 560, 597, 627, 628, 654, 707, 711, 725, 761, 782, 787, 834, 858, 861, 870, 924, 930, 950, 983, 988, 988, 1004, 1006, 1018, 1019, 1032, 1050, 1050, 1077, 1099, 1111, 1144, 1171, 1174, 1198, 1200, 1220, 1226, 1232, 1243, 1280, 1309, 1332, 1335, 1350, 1361, 1364, 1378, 1426, 1480, 1482, 1488, 1489, 1494, 1532, 1533, 1633, 1633, 1651, 1654, 3046, 3068, 3073, 3106, 3138, 3140, 3162, 3169, 3174, 3178, 3184, 3186, 3196, 3196, 3206, 3206
Zero-point energy: 175.4 kcal/mol
Entropy at 298.15 K (vibrations below 60 cm^-1 counted as 60): 536.0 J/(mol K)
Rotational constants (GHz): 0.461, 0.363, 0.233

CC[C@H](NC(C)=O)C(=O)Nc1nnns1, C7H11N5O2S:

Harmonic vibrations (cm^-1): 40, 42, 59, 88, 95, 98, 118, 140, 159, 201, 234, 255, 303, 337, 353, 368, 413, 440, 488, 584, 591, 604, 639, 666, 678, 714, 729, 767, 792, 844, 918, 940, 963, 981, 1015, 1064, 1067, 1081, 1097, 1155, 1175, 1219, 1268, 1273, 1308, 1335, 1342, 1391, 1401, 1412, 1422, 1470, 1478, 1491, 1494, 1508, 1520, 1546, 1571, 1719, 1753, 3044, 3047, 3060, 3061, 3093, 3123, 3140, 3144, 3157, 3419, 3642
Zero-point energy: 124.6 kcal/mol
Entropy at 298.15 K (vibrations below 60 cm^-1 counted as 60): 524.8 J/(mol K)
Rotational constants (GHz): 0.788, 0.354, 0.267

CS(=O)(=O)c1ccc(Cl)s1, C5H5ClO2S2:

Harmonic vibrations (cm^-1): 45, 76, 118, 186, 215, 255, 268, 316, 325, 405, 462, 480, 534, 564, 579, 680, 753, 780, 822, 914, 971, 979, 1016, 1064, 1109, 1187, 1236, 1343, 1355, 1388, 1455, 1460, 1462, 1561, 3060, 3166, 3178, 3227, 3242
Zero-point energy: 60.4 kcal/mol
Entropy at 298.15 K (vibrations below 60 cm^-1 counted as 60): 418.9 J/(mol K)
Rotational constants (GHz): 2.421, 0.469, 0.431

C#Cc1ccc2ccc(C(C)=O)nc2c1, C13H9NO:

Harmonic vibrations (cm^-1): 46, 81, 96, 104, 134, 171, 211, 241, 320, 345, 381, 406, 428, 466, 486, 525, 543, 585, 629, 633, 645, 658, 664, 690, 728, 787, 799, 822, 874, 921, 957, 970, 971, 984, 1007, 1045, 1105, 1146, 1161, 1181, 1214, 1271, 1297, 1337, 1372, 1402, 1408, 1452, 1465, 1474, 1480, 1541, 1598, 1641, 1664, 1755, 2167, 3059, 3131, 3172, 3183, 3184, 3209, 3212, 3226, 3461
Zero-point energy: 113.4 kcal/mol
Entropy at 298.15 K (vibrations below 60 cm^-1 counted as 60): 464.8 J/(mol K)
Rotational constants (GHz): 1.459, 0.339, 0.275

C=CC[C@H]1C[C@H]1/C=C/c1ccc([N+](=O)[O-])cc1, C14H15NO2:

Harmonic vibrations (cm^-1): 14, 28, 46, 55, 69, 84, 124, 140, 178, 215, 250, 272, 293, 352, 392, 410, 418, 442, 455, 517, 529, 556, 626, 642, 668, 700, 760, 789, 818, 836, 844, 851, 872, 886, 897, 920, 933, 964, 976, 987, 994, 1000, 1013, 1020, 1032, 1059, 1084, 1122, 1134, 1135, 1182, 1198, 1200, 1227, 1250, 1259, 1291, 1309, 1324, 1330, 1341, 1346, 1384, 1405, 1428, 1450, 1462, 1488, 1501, 1535, 1579, 1646, 1648, 1693, 1699, 3027, 3075, 3136, 3139, 3146, 3148, 3152, 3161, 3170, 3188, 3197, 3233, 3233, 3234, 3235
Zero-point energy: 163.0 kcal/mol
Entropy at 298.15 K (vibrations below 60 cm^-1 counted as 60): 538.7 J/(mol K)
Rotational constants (GHz): 1.105, 0.181, 0.163

C=CC[C@H]1C[C@@H]1/C=C/c1ccc([N+](=O)[O-])cc1, C14H15NO2:

Harmonic vibrations (cm^-1): 14, 30, 48, 56, 64, 105, 129, 155, 171, 216, 229, 277, 300, 344, 356, 413, 419, 435, 497, 514, 537, 558, 594, 641, 671, 699, 760, 791, 825, 837, 845, 870, 874, 879, 907, 939, 942, 958, 973, 979, 990, 994, 1026, 1032, 1044, 1063, 1099, 1122, 1123, 1135, 1158, 1193, 1201, 1222, 1242, 1252, 1293, 1323, 1327, 1337, 1344, 1349, 1384, 1388, 1440, 1455, 1457, 1478, 1505, 1536, 1579, 1645, 1648, 1692, 1700, 3012, 3045, 3138, 3140, 3145, 3147, 3150, 3156, 3160, 3187, 3200, 3231, 3234, 3234, 3240
Zero-point energy: 163.0 kcal/mol
Entropy at 298.15 K (vibrations below 60 cm^-1 counted as 60): 537.8 J/(mol K)
Rotational constants (GHz): 1.340, 0.150, 0.144